Enthalpies of isomers (computed, gas phase, 298.15 K)

C9H14N2O (±0.5 kcal/mol)

| isomer | enthalpy above the lowest of these (kcal/mol) |
| --- | --- |
| NC[C@@H](O)Cc1ccc(N)cc1 | 0.0 |
| Nc1ccc(C[C@@H](N)CO)cc1 | 0.4 |
| NC[C@@H](CCO)c1ccncc1 | 9.6 |

C6H12O3Si (±0.2 kcal/mol)

| isomer | enthalpy above the lowest of these (kcal/mol) |
| --- | --- |
| CC(=O)O[C@@H]([SiH3])C[C@H]1CO1 | 0.0 |
| CC(=O)O[C@@H]([SiH3])C[C@@H]1CO1 | 0.2 |

C8H13F3OSi (±0.2 kcal/mol)

| isomer | enthalpy above the lowest of these (kcal/mol) |
| --- | --- |
| C[Si](C)(C)CC(=O)/C=C/C(F)(F)F | 0.0 |
| C[Si](C)(C)CC(=O)/C=C\C(F)(F)F | 5.1 |

C11H16N2O (±0.2 kcal/mol)

| isomer | enthalpy above the lowest of these (kcal/mol) |
| --- | --- |
| C[C@@H](O)[C@@H]1Cc2cccc(CN)c2N1 | 0.0 |
| C[C@@H](O)[C@H]1Cc2cccc(CN)c2N1 | 0.4 |

C17H24N4O2 (±0.3 kcal/mol)

| isomer | enthalpy above the lowest of these (kcal/mol) |
| --- | --- |
| Nc1ccc(NC(=O)[C@@H]2CN[C@@H]3COC[C@@H]4NCC[C@@]43C2)cc1 | 0.0 |
| Nc1ccc(NC(=O)[C@@H]2CN[C@@H]3COC[C@H]4NCC[C@]43C2)cc1 | 0.6 |
| Nc1ccc(NC(=O)[C@@H]2CN[C@H]3COC[C@@H]4NCC[C@]43C2)cc1 | 23.2 |
| Nc1ccc(NC(=O)[C@@H]2CN[C@@H]3COC[C@H]4NCC[C@@]43C2)cc1 | 25.1 |

C7H12O2S (±0.2 kcal/mol)

| isomer | enthalpy above the lowest of these (kcal/mol) |
| --- | --- |
| CC(=O)CC/C=C/[S@@](C)=O | 0.0 |
| CC(=O)CC/C=C\[S@@](C)=O | 1.9 |

C7H8O3 (±0.2 kcal/mol)

| isomer | enthalpy above the lowest of these (kcal/mol) |
| --- | --- |
| C#CC[C@@H]1O[C@H]1C(=O)OC | 0.0 |
| C#CC[C@@H]1O[C@@H]1C(=O)OC | 0.0 |

C5H11NO2 (±0.18 kcal/mol)

| isomer | enthalpy above the lowest of these (kcal/mol) |
| --- | --- |
| NC/C=C(\O)CCO | 0.0 |
| NC/C=C(/O)CCO | 3.9 |